# Enthalpies of isomers (calculated, isolated molecules, 298.15 K)

## C9H8FNO2 (±0.01 eV)

| isomer | relative enthalpy (eV) |
| --- | --- |
| O=[N+]([O-])C/C=C/c1cccc(F)c1 | 0.000 |
| O=[N+]([O-])C/C=C\c1cccc(F)c1 | 0.062 |

## C10H11BrN2 (±0.02 eV)

| isomer | relative enthalpy (eV) |
| --- | --- |
| CN(C)c1cccc2cc(Br)[nH]c12 | 0.339 |
| CN(C)c1c[nH]c2cc(Br)ccc12 | 0.347 |
| CN(C)c1ccc2c(Br)c[nH]c2c1 | 0.370 |
| N#Cc1ccc(C[C@H](Br)CN)cc1 | 0.000 |
| CN(C)c1cc2cccc(Br)c2[nH]1 | 0.112 |

## C5H11BO2 (±0.016 eV)

| isomer | relative enthalpy (eV) |
| --- | --- |
| CCCBOC(C)=O | 1.783 |
| CC(=O)CCBCO | 3.916 |
| COCCBC(C)=O | 4.415 |
| CCCBCC(=O)O | 2.834 |
| CC(C)/C=C/B(O)O | 0.317 |
| CC(C)CBC(=O)O | 3.090 |
| CC(=O)CBCCO | 3.691 |
| CB(C)COC(C)=O | 2.685 |
| C=CCCCB(O)O | 0.552 |
| dihydroxyborylcyclopentane (OB(O)C1CCCC1) | 0.000 |
| CC[C@H]1C[C@@H]1B(O)O | 0.616 |
| COB(O)C1CCC1 | 1.387 |

## C9H21NO2Si (±0.02 eV)

| isomer | relative enthalpy (eV) |
| --- | --- |
| C[Si](C)(C)CO[C@H]1CCCNCO1 | 1.478 |
| COCCN(C)C(=O)C[Si](C)(C)C | 0.812 |
| COCC/N=C(\C[Si](C)(C)C)OC | 1.571 |
| C[C@H](CCN)OC(=O)C[Si](C)(C)C | 0.000 |
| COCC/C(=N\C[Si](C)(C)C)OC | 1.788 |
| CN(C)[C@H](O)CC(=O)C[Si](C)(C)C | 0.795 |